Calculated conformers (gas phase, atoms numbered as in the SMILES, hydrogens last, machine-learned potential, ±0.1 kcal/mol)

**CN(C)CN/C(=C/[C@]12CCN[C@H]1[C@@H](C#N)CCO2)c1nnns1**

conformer	shape	ΔE (kcal/mol)
1	C1-N2-C4-N5 176°; N2-C4-N5-C6 -66°; C4-N5-C6-C7 -2°; C6-C7-C8-C9 -74°; N5-C6-C19-N20 -17°	0.00
2	C1-N2-C4-N5 63°; N2-C4-N5-C6 81°; C4-N5-C6-C7 -22°; C6-C7-C8-C9 -139°; N5-C6-C19-N20 -1°; hydrogen bond N5-H···N20 2.06 Å	0.35
3	C1-N2-C4-N5 -64°; N2-C4-N5-C6 -83°; C4-N5-C6-C7 27°; C6-C7-C8-C9 -161°; N5-C6-C19-N20 13°; C7 on C8 equatorial; C9 on C8 axial; N11 on C12 equatorial; C14 on C13 axial; hydrogen bond N5-H···N20 2.08 Å	1.48
4	C1-N2-C4-N5 -62°; N2-C4-N5-C6 -63°; C4-N5-C6-C7 -3°; C6-C7-C8-C9 -88°; N5-C6-C19-N20 -123°	3.17
5	C1-N2-C4-N5 -63°; N2-C4-N5-C6 -84°; C4-N5-C6-C7 -28°; C6-C7-C8-C9 -126°; N5-C6-C19-N20 -60°	5.02

**CN(C)CN/C(=C/[C@]12CCN[C@@H]1[C@H](C#N)CCO2)c1nnns1**

conformer	shape	ΔE (kcal/mol)
1	C1-N2-C4-N5 -67°; N2-C4-N5-C6 -66°; C4-N5-C6-C7 -3°; C6-C7-C8-C9 -81°; N5-C6-C19-N20 -18°; C7 on C8 axial; C9 on C8 equatorial; N11 on C12 equatorial; C14 on C13 axial	0.00
2	C1-N2-C4-N5 -72°; N2-C4-N5-C6 179°; C4-N5-C6-C7 -10°; C6-C7-C8-C9 -76°; N5-C6-C19-N20 -25°; C7 on C8 axial; C9 on C8 equatorial; N11 on C12 equatorial; C14 on C13 axial	1.64
3	C1-N2-C4-N5 66°; N2-C4-N5-C6 -105°; C4-N5-C6-C7 15°; C6-C7-C8-C9 -95°; N5-C6-C19-N20 53°; C7 on C8 axial; C9 on C8 equatorial; N11 on C12 equatorial; C14 on C13 axial	4.05
4	C1-N2-C4-N5 56°; N2-C4-N5-C6 67°; C4-N5-C6-C7 -129°; C6-C7-C8-C9 -92°; N5-C6-C19-N20 -132°; C7 on C8 axial; C9 on C8 equatorial; N11 on C12 equatorial; C14 on C13 axial	4.07
5	C1-N2-C4-N5 -167°; N2-C4-N5-C6 -169°; C4-N5-C6-C7 -124°; C6-C7-C8-C9 -93°; N5-C6-C19-N20 -131°; C7 on C8 axial; C9 on C8 equatorial; N11 on C12 equatorial; C14 on C13 axial	4.83

**CN(C)CN/C(=C/[C@]12CCN[C@@H]1[C@@H](C#N)CCO2)c1nnns1**

conformer	shape	ΔE (kcal/mol)
1	C1-N2-C4-N5 66°; N2-C4-N5-C6 -84°; C4-N5-C6-C7 -19°; C6-C7-C8-C9 -75°; N5-C6-C19-N20 -16°; C7 on C8 axial; C9 on C8 equatorial; N11 on C12 equatorial; C14 on C13 equatorial; hydrogen bond N5-H···N20 2.09 Å	0.00
2	C1-N2-C4-N5 -166°; N2-C4-N5-C6 -168°; C4-N5-C6-C7 -126°; C6-C7-C8-C9 -89°; N5-C6-C19-N20 -127°; C7 on C8 axial; C9 on C8 equatorial; N11 on C12 equatorial; C14 on C13 equatorial	3.20
3	C1-N2-C4-N5 -60°; N2-C4-N5-C6 -60°; C4-N5-C6-C7 -5°; C6-C7-C8-C9 -88°; N5-C6-C19-N20 -118°; C7 on C8 axial; C9 on C8 equatorial; N11 on C12 equatorial; C14 on C13 equatorial	4.59
4	C1-N2-C4-N5 -167°; N2-C4-N5-C6 -95°; C4-N5-C6-C7 -9°; C6-C7-C8-C9 -87°; N5-C6-C19-N20 -120°; C7 on C8 axial; C9 on C8 equatorial; N11 on C12 equatorial; C14 on C13 equatorial	6.57